# Enthalpies of isomers, calculated (isolated molecules, 298.15 K, ±0.9 kJ/mol)

## C8H12N2O2

isomer	ΔH relative to the lowest isomer listed (kJ/mol)
C#C[C@H]1C[C@@H](N)CC[C@@H]1[N+](=O)[O-]	0
C#C[C@H]1C[C@H](N)CC[C@@H]1[N+](=O)[O-]	1
C#C[C@H]1C[C@H](N)CC[C@H]1[N+](=O)[O-]	2
C#C[C@H]1C[C@@H](N)CC[C@H]1[N+](=O)[O-]	9

## C5H6F2O

isomer	ΔH relative to the lowest isomer listed (kJ/mol)
O/C=C/C=C/C(F)F	0
O/C=C\C=C\C(F)F	2
O/C=C/C=C\C(F)F	8
O/C=C\C=C/C(F)F	11

## C12H15NO2

isomer	ΔH relative to the lowest isomer listed (kJ/mol)
CC(C)c1cccc(/C=C/C[N+](=O)[O-])c1	0
CC(C)c1cccc(/C=C\C[N+](=O)[O-])c1	2